# Computed conformers (gas phase, atoms numbered as in the SMILES, hydrogens last, ±0.004 eV)

## C=CS(=O)(=O)CCC(F)(F)F

conformer: shape | energy above the lowest (eV)
- 1: C1-C2-S3-O4 -2°; C2-S3-C6-C7 176°; S3-C6-C7-C8 -180°; C6-C7-C8-F9 59° | 0.000
- 2: C1-C2-S3-O4 -133°; C2-S3-C6-C7 -70°; S3-C6-C7-C8 179°; C6-C7-C8-F9 -60° | 0.002
- 3: C1-C2-S3-O4 -4°; C2-S3-C6-C7 67°; S3-C6-C7-C8 177°; C6-C7-C8-F9 180° | 0.031
- 4: C1-C2-S3-O4 3°; C2-S3-C6-C7 -90°; S3-C6-C7-C8 87°; C6-C7-C8-F9 -68° | 0.087

## C=CS(=O)(=O)CCC1CC1

- 1: C1-C2-S3-O4 132°; C2-S3-C6-C7 68°; S3-C6-C7-C8 177°; C6-C7-C8-C9 -152° | 0.000
- 2: C1-C2-S3-O4 -1°; C2-S3-C6-C7 -69°; S3-C6-C7-C8 -179°; C6-C7-C8-C9 -153° | 0.003
- 3: C1-C2-S3-O4 -1°; C2-S3-C6-C7 179°; S3-C6-C7-C8 -174°; C6-C7-C8-C9 153° | 0.007
- 4: C1-C2-S3-O4 -3°; C2-S3-C6-C7 62°; S3-C6-C7-C8 172°; C6-C7-C8-C9 -153° | 0.014
- 5: C1-C2-S3-O4 1°; C2-S3-C6-C7 68°; S3-C6-C7-C8 78°; C6-C7-C8-C9 152° | 0.025

## C=CS(=O)(=O)CCCC#N

- 1: C1-C2-S3-O4 -4°; C2-S3-C6-C7 173°; S3-C6-C7-C8 74°; C6-C7-C8-C9 60° | 0.000
- 2: C1-C2-S3-O4 -133°; C2-S3-C6-C7 177°; S3-C6-C7-C8 -77°; C6-C7-C8-C9 -58° | 0.001
- 3: C1-C2-S3-O4 8°; C2-S3-C6-C7 -87°; S3-C6-C7-C8 64°; C6-C7-C8-C9 52° | 0.019
- 4: C1-C2-S3-O4 -1°; C2-S3-C6-C7 -72°; S3-C6-C7-C8 -180°; C6-C7-C8-C9 -62° | 0.024
- 5: C1-C2-S3-O4 -132°; C2-S3-C6-C7 -71°; S3-C6-C7-C8 -80°; C6-C7-C8-C9 -62° | 0.027

## C=CS(=O)(=O)CCCN

- 1: C1-C2-S3-O4 -1°; C2-S3-C6-C7 -170°; S3-C6-C7-C8 -60°; C6-C7-C8-N9 -49°; C7-C8-N9-H19 -155° | 0.000
- 2: C1-C2-S3-O4 -1°; C2-S3-C6-C7 175°; S3-C6-C7-C8 -176°; C6-C7-C8-N9 61°; C7-C8-N9-H19 -174° | 0.016
- 3: C1-C2-S3-O4 0°; C2-S3-C6-C7 -70°; S3-C6-C7-C8 177°; C6-C7-C8-N9 -64°; C7-C8-N9-H19 -74° | 0.017
- 4: C1-C2-S3-O4 -2°; C2-S3-C6-C7 -66°; S3-C6-C7-C8 -174°; C6-C7-C8-N9 -177°; C7-C8-N9-H19 177° | 0.055
- 5: C1-C2-S3-O4 -2°; C2-S3-C6-C7 -69°; S3-C6-C7-C8 -178°; C6-C7-C8-N9 180°; C7-C8-N9-H19 -59° | 0.061